A distorted molecule: calculated positions (Å), displacements from the relaxed shape (Å), forces (eV/Å, ±0.009) and work on the way back, half of force times distance (eV); atoms in the order of the SMILES, hydrogens last

## CSCO[SiH2]C(C)C

atom	x (Å)	y (Å)	z (Å)	dx (Å)	dy (Å)	dz (Å)	Fx (eV/Å)	Fy (eV/Å)	Fz (eV/Å)	work (eV)
C1	2.528	2.698	0.470	0.033	-0.027	0.130	-1.220	0.207	-3.082	0.223
S2	2.354	1.384	1.774	-0.153	-0.047	0.181	4.484	0.297	-2.056	0.536
C3	0.704	1.378	1.732	-0.029	0.050	-0.159	-2.122	-0.497	9.617	0.746
O4	-0.031	1.024	0.761	-0.015	0.126	-0.020	-1.606	-2.553	-4.757	0.101
Si5	0.485	-0.499	0.045	0.143	-0.025	0.112	-3.820	3.237	-3.026	0.483
C6	-1.127	-0.905	-1.002	0.097	0.073	-0.061	-1.452	-2.295	2.620	0.234
C7	-1.024	-2.221	-1.887	-0.053	-0.016	-0.068	6.782	1.529	2.031	0.261
C8	-2.411	-1.087	0.041	-0.047	0.143	-0.006	6.631	-7.210	-0.700	0.669
H9	1.957	2.423	-0.618	0.042	0.012	-0.094	1.383	0.187	3.068	0.114
H10	3.566	2.921	0.115	0.040	0.032	0.075	-0.772	-0.343	0.914	-0.013
H11	1.992	3.640	0.760	-0.098	-0.008	0.011	0.688	-0.815	0.143	0.030
H12	0.491	2.246	2.396	0.133	-0.061	0.217	-1.241	0.335	-1.556	0.262
H13	0.401	0.552	2.762	-0.222	-0.085	0.032	1.233	1.591	-2.066	0.238
H14	1.471	-0.176	-0.933	0.056	0.055	0.121	1.057	-0.002	-0.323	-0.010
H15	0.705	-1.563	0.865	-0.073	-0.029	-0.008	0.618	-1.691	1.888	0.006
H16	-1.582	-0.140	-1.566	-0.077	0.000	0.023	0.456	1.318	-1.125	0.030
H17	-0.114	-1.918	-2.683	0.075	0.107	-0.126	-2.806	-1.238	1.466	0.264
H18	-0.506	-3.080	-1.218	0.163	-0.016	-0.004	-1.380	1.725	-1.503	0.123
H19	-1.921	-2.544	-2.257	-0.044	-0.054	0.098	-2.027	-0.719	-1.321	0.001
H20	-2.601	-0.301	0.561	-0.037	0.052	-0.100	-1.223	4.678	3.385	0.025
H21	-2.236	-2.145	0.701	-0.114	-0.086	-0.015	0.080	3.074	-0.886	0.130
H22	-3.155	-1.491	-0.469	0.127	0.002	0.011	-3.744	-0.812	-2.731	0.254

Sum of the work: 4.706 eV. Energy above the relaxed shape: 5.004 eV